Distorted molecules, calculated positions (Å) and forces (eV/Å, ±0.009). Atoms in the order of the SMILES, hydrogens last

NC[C@H]1CNC1=O:

Energy above the relaxed shape: 0.212 eV

15
positions, forces
N -1.067 -0.329 1.389 -0.860 -0.675 -0.559
C -0.050 0.683 1.187 -1.811 2.006 0.622
C 0.570 0.621 -0.158 -0.461 -1.975 -0.853
C 1.129 -0.791 -0.602 1.233 0.743 0.654
N 0.199 -0.736 -1.724 0.788 -1.611 -0.050
C -0.429 0.362 -1.309 -1.623 1.666 -0.328
O -1.444 0.900 -1.718 0.615 -0.197 0.478
H -1.885 -0.150 0.779 0.772 -0.103 0.652
H -1.403 -0.402 2.348 0.269 0.257 -0.411
H -0.520 1.714 1.283 0.675 -0.806 -0.057
H 0.682 0.619 1.964 0.570 -0.185 0.460
H 1.211 1.443 -0.353 0.627 0.635 -0.138
H 2.199 -0.757 -0.883 -0.574 -0.206 -0.022
H 0.958 -1.556 0.170 -0.188 0.158 -0.507
H -0.138 -1.494 -2.304 -0.032 0.292 0.061

O=P(O)(O)O/C=C\c1ccc(C(F)(F)F)cc1:

Energy above the relaxed shape: 1.037 eV

25
positions, forces
O -0.051 -4.356 2.453 0.008 -0.009 -0.003
P -0.900 -3.227 2.114 -0.053 -0.025 0.028
O -1.342 -2.301 3.306 -0.001 0.007 0.002
O -2.270 -3.560 1.413 0.037 0.001 0.001
O -0.278 -2.174 1.105 -0.014 0.081 -0.081
C 1.074 -1.894 1.163 0.428 -0.066 0.087
C 1.610 -0.821 0.579 3.980 0.296 0.365
C 0.973 0.261 -0.174 0.399 0.040 0.026
C 1.807 1.253 -0.706 0.006 0.069 -0.050
C 1.292 2.312 -1.434 0.007 0.002 0.003
C -0.081 2.397 -1.642 -0.032 -0.004 0.007
C -0.627 3.570 -2.399 -0.002 0.013 -0.011
F -0.586 4.692 -1.665 0.000 -0.011 -0.012
F -1.897 3.390 -2.768 -0.004 -0.007 0.006
F 0.081 3.814 -3.510 0.001 0.004 0.010
C -0.927 1.426 -1.122 0.051 0.008 0.002
C -0.406 0.364 -0.394 -0.016 -0.040 0.010
H -1.381 -2.781 4.137 -0.001 -0.002 -0.001
H -2.205 -4.342 0.857 -0.002 0.014 0.008
H 1.665 -2.633 1.683 -0.013 0.004 0.001
H 3.007 -0.734 0.712 -4.724 -0.329 -0.432
H 2.875 1.187 -0.546 -0.031 -0.023 0.012
H 1.950 3.066 -1.842 -0.009 -0.012 0.008
H -1.991 1.495 -1.287 -0.007 -0.004 0.004
H -1.074 -0.384 -0.001 -0.010 -0.009 0.010

C=C(C)[C@H]1NC(=O)[C@@H]1Cl:

Energy above the relaxed shape: 0.715 eV

17
positions, forces
C 1.187 -1.499 0.499 0.011 -0.021 -0.012
C 0.193 -0.959 -0.207 0.027 0.010 0.018
C -0.214 -1.442 -1.567 0.027 0.004 -0.001
C -0.596 0.211 0.292 0.005 -0.271 1.397
N -0.291 0.674 1.733 1.424 5.346 -11.399
C 0.022 1.997 1.233 -0.257 -1.236 1.851
O 0.298 3.002 1.823 -0.041 -0.151 -0.421
C -0.158 1.603 -0.250 -0.070 -0.541 1.047
Cl -1.372 2.531 -1.121 0.028 -0.029 0.073
H 1.752 -2.334 0.110 -0.007 0.009 -0.010
H 1.457 -1.117 1.473 -0.020 0.004 -0.003
H 0.445 -2.234 -1.915 -0.010 0.016 0.004
H -0.190 -0.625 -2.291 0.002 0.000 -0.018
H -1.236 -1.822 -1.552 -0.013 0.003 0.004
H -1.666 0.053 0.140 0.043 0.023 0.007
H -0.405 0.328 2.540 -1.143 -3.170 7.410
H 0.762 1.590 -0.827 -0.003 0.003 0.056